Computed enthalpies of isomers (isolated molecules, 298.15 K):

**C12H11N3O (±3 kJ/mol)**

isomer: ΔH relative to the lowest isomer listed (kJ/mol)
CC(=O)Nc1nccc(-c2ccccc2)n1: 0
NC(=O)c1cccnc1-c1ccc(N)cc1: 7
O=C(Nc1ccccc1)Nc1cccnc1: 29
N#CCCN(C=O)Cc1ccc(C#N)cc1: 108
OCc1ccc(/N=C/c2ccncn2)cc1: 153

**C13H18N2Si (±1.1 kJ/mol)**

C/N=C(\C[Si](C)(C)C)c1ccc(C#N)cc1: 0
C/N=C(/C[Si](C)(C)C)c1ccc(C#N)cc1: 9

**C2H7OPS2 (±0.7 kJ/mol)**

C[S@@](=O)[P@H]CS: 0
C[S@@](=O)[P@@H]CS: 4

**C14H18NP (±1.1 kJ/mol)**

CP(C)[C@H]1C=C[C@H](c2ccc(N)cc2)C=C1: 0
CP(C)[C@H]1C=C[C@@H](c2ccc(N)cc2)C=C1: 1

**C18H24N2O3S (±1.4 kJ/mol)**

O=C(N[C@@H]1CCCSO[C@@H]1/C=N/O)[C@@H]1CCCCc2ccccc21: 0
O=C(N[C@@H]1CCCSO[C@H]1/C=N/O)[C@@H]1CCCCc2ccccc21: 9
O=C(N[C@@H]1CCCSO[C@@H]1/C=N\O)[C@@H]1CCCCc2ccccc21: 11
O=C(N[C@@H]1CCCSO[C@@H]1/C=N\O)[C@H]1CCCCc2ccccc21: 19

**C12H17FN2O3S3 (±1.3 kJ/mol)**

C#C[C@@]1(F)C[C@@H](NS(=O)(=O)[C@@]23CC[C@@H]2SCN3)OCCS1: 0
C#C[C@@]1(F)C[C@@H](NS(=O)(=O)[C@]23CC[C@H]2SCN3)OCCS1: 6

**C7H11N (±0.8 kJ/mol)**

C/C=C/C=C/C=C/N: 0
C/C=C/C=C/C=C\N: 1
C/C=C/C=C\C=C\N: 4
C/C=C/C=C\C=C/N: 6

**C8H10N2O (±2 kJ/mol)**

CCc1cccnc1C(N)=O: 0
CC(=O)Nc1cnccc1C: 26
c1nncc2c1CCCCO2: 199
c1c(C2CC2)n[nH]c1[C@@H]1CO1: 313